Calculated conformers (isolated molecules, atoms numbered as in the SMILES, hydrogens last, machine-learned potential, ±0.004 eV)

**CS[C@H]1C=C[C@@H](F)C=C1**

conformer: shape | energy above the lowest (eV)
1: C1-S2-C3-C4 -63° | 0.000
2: C1-S2-C3-C4 160° | 0.134

**CS[C@H]1C=C[C@H](F)C=C1**

1: C1-S2-C3-C4 -63° | 0.000
2: C1-S2-C3-C4 163° | 0.107

**CS[C@H]1C=C[C@@H]([S@@](C)=O)C=C1**

1: C1-S2-C3-C4 -62°; C5-C6-S7-C8 -169° | 0.000
2: C1-S2-C3-C4 -64°; C5-C6-S7-C8 69° | 0.010
3: C1-S2-C3-C4 -67°; C5-C6-S7-C8 -62° | 0.029
4: C1-S2-C3-C4 76°; C5-C6-S7-C8 70° | 0.037
5: C1-S2-C3-C4 161°; C5-C6-S7-C8 69° | 0.042

**CS[C@H]1C=C[C@H]([S@@](C)=O)C=C1**

1: C1-S2-C3-C4 -62°; C5-C6-S7-C8 -59° | 0.000
2: C1-S2-C3-C4 -64°; C5-C6-S7-C8 66° | 0.063
3: C1-S2-C3-C4 -63°; C5-C6-S7-C8 180° | 0.109
4: C1-S2-C3-C4 158°; C5-C6-S7-C8 -58° | 0.115
5: C1-S2-C3-C4 77°; C5-C6-S7-C8 64° | 0.169

**CS[C@H]1C=C[C@H](c2ccc(C#N)cc2)C=C1**

1: C1-S2-C3-C4 -63°; C5-C6-C7-C8 118° | 0.000
2: C1-S2-C3-C4 161°; C5-C6-C7-C8 117° | 0.110

**CS[C@H]1C=C[C@@H](c2ccc(Cl)cc2)C=C1**

1: C1-S2-C3-C4 -64°; C5-C6-C7-C8 -117° | 0.000
2: C1-S2-C3-C4 168°; C5-C6-C7-C8 64° | 0.056